**Electron affinities of radicals (computed, isolated molecules, 298.15 K, ±0.017 eV)**

radical                 anion                    electron affinity (eV)
CC[N]CO                 CC[N-]CO                 1.239
CCNC[O]                 CCNC[O-]                 1.995
[O]N=C(CF)c1ccc(Cl)cc1  [O-]N=C(CF)c1ccc(Cl)cc1  2.346